# Electron affinities of radicals, calculated (isolated molecules, 298.15 K, from a machine-learned potential, ±0.4 kcal/mol)

| radical | anion | electron affinity (kcal/mol) |
| --- | --- | --- |
| N#C[C]1COOC1 | N#C[C-]1COOC1 | 45.3 |